A distorted molecule: computed positions (Å) and forces (eV/Å, ±0.009); atoms in the order of the SMILES, hydrogens last

**C=CCNC(=S)Nc1ccc([N+](=O)[O-])cc1**

Energy above the relaxed shape: 5.43 eV

C1: at (1.73, 4.27, -1.00); force (-2.94, -0.71, -2.96)
C2: at (1.50, 3.04, -1.64); force (3.45, 3.96, 3.49)
C3: at (2.35, 1.92, -0.99); force (-7.98, -0.71, -4.01)
N4: at (1.28, 0.83, -0.84); force (3.50, 1.56, 1.78)
C5: at (1.04, -0.09, -1.71); force (-1.13, -0.81, -6.17)
S6: at (1.66, -0.01, -3.41); force (-0.14, -0.33, 2.49)
N7: at (-0.08, -0.87, -1.63); force (1.37, 3.42, 9.80)
C8: at (-0.64, -1.31, -0.29); force (4.15, -0.17, -0.94)
C9: at (0.31, -1.44, 0.87); force (-8.75, 0.15, -0.19)
C10: at (-0.45, -1.56, 2.06); force (1.16, -1.98, 0.01)
C11: at (-1.80, -1.95, 1.95); force (3.55, -0.16, 7.10)
N12: at (-2.38, -2.53, 3.37); force (-5.87, 1.25, -11.95)
O13: at (-3.56, -2.90, 3.06); force (1.44, -0.52, 3.26)
O14: at (-1.78, -2.42, 4.30); force (3.55, -0.12, 7.71)
C15: at (-2.60, -2.03, 0.95); force (1.66, 0.20, -3.63)
C16: at (-1.92, -1.79, -0.24); force (-1.84, 1.02, -2.80)
H17: at (2.15, 4.48, -0.05); force (0.73, -0.66, 0.81)
H18: at (1.22, 5.21, -1.38); force (0.59, -1.08, 0.03)
H19: at (1.10, 3.04, -2.66); force (-0.01, -0.70, 0.48)
H20: at (2.99, 2.10, -0.27); force (1.93, 1.24, 4.78)
H21: at (2.96, 1.61, -1.71); force (2.42, -1.92, -3.55)
H22: at (0.68, 0.95, -0.09); force (-1.12, 0.12, 1.42)
H23: at (-0.30, -1.37, -2.33); force (-1.52, -4.15, -6.15)
H24: at (1.20, -1.05, 0.88); force (4.87, 1.42, -0.23)
H25: at (-0.01, -1.74, 3.09); force (-0.37, 0.68, -1.50)
H26: at (-3.52, -2.39, 1.08); force (-3.24, -1.06, -0.17)
H27: at (-2.47, -1.80, -1.21); force (0.56, 0.08, 1.09)